Relaxed molecules: calculated positions (Å); atoms in the order of the SMILES, hydrogens last

O=C(O)COC(=O)CCc1ccccc1

Bonds of each atom but hydrogen, with their lengths:
O1: C2 1.197
C2: O1 1.197, O3 1.344, C4 1.511
O3: C2 1.344, H16 0.965
C4: C2 1.511, O5 1.413, H17 1.086, H18 1.088
O5: C4 1.413, C6 1.354
C6: O5 1.354, O7 1.202, C8 1.502
O7: C6 1.202
C8: C6 1.502, C9 1.527, H19 1.088, H20 1.093
C9: C8 1.527, C10 1.506, H21 1.090, H22 1.089
C10: C9 1.506, C11 1.396, C15 1.394
C11: C10 1.396, C12 1.389, H23 1.083
C12: C11 1.389, C13 1.391, H24 1.082
C13: C12 1.391, C14 1.390, H25 1.081
C14: C13 1.390, C15 1.391, H26 1.082
C15: C10 1.394, C14 1.391, H27 1.082

Double bonds: O1=C2, C6=O7
Aromatic bonds: C10:C11, C10:C15, C11:C12, C12:C13, C13:C14, C14:C15

atom x y z
O1 -1.321 -3.846 -1.609
C2 -2.171 -3.024 -1.798
O3 -3.060 -3.073 -2.805
C4 -2.427 -1.807 -0.939
O5 -1.453 -1.692 0.078
C6 -0.237 -1.294 -0.364
O7 -0.031 -0.972 -1.504
C8 0.782 -1.339 0.738
C9 1.918 -0.343 0.514
C10 1.463 1.082 0.687
C11 1.368 1.639 1.964
C12 0.911 2.939 2.142
C13 0.542 3.704 1.041
C14 0.635 3.160 -0.235
C15 1.091 1.858 -0.410
H16 -2.862 -3.870 -3.312
H17 -3.385 -1.922 -0.440
H18 -2.449 -0.923 -1.573
H19 0.283 -1.169 1.690
H20 1.164 -2.363 0.751
H21 2.712 -0.561 1.229
H22 2.324 -0.488 -0.486
H23 1.660 1.049 2.824
H24 0.847 3.356 3.138
H25 0.190 4.717 1.177
H26 0.353 3.750 -1.097
H27 1.153 1.432 -1.403

C=C(C)COC(=O)Cc1ccc(OC)cc1

Bonds of each atom but hydrogen, with their lengths:
C1: C2 1.334, H17 1.082, H18 1.081
C2: C1 1.334, C3 1.499, C4 1.498
C3: C2 1.499, H19 1.092, H20 1.090, H21 1.087
C4: C2 1.498, O5 1.443, H22 1.086, H23 1.089
O5: C4 1.443, C6 1.345
C6: O5 1.345, O7 1.204, C8 1.509
O7: C6 1.204
C8: C6 1.509, C9 1.510, H24 1.087, H25 1.089
C9: C8 1.510, C10 1.388, C16 1.397
C10: C9 1.388, C11 1.394, H26 1.083
C11: C10 1.394, C12 1.392, H27 1.080
C12: C11 1.392, O13 1.360, C15 1.396
O13: C12 1.360, C14 1.413
C14: O13 1.413, H28 1.091, H29 1.083, H30 1.092
C15: C12 1.396, C16 1.384, H31 1.080
C16: C9 1.397, C15 1.384, H32 1.081

Double bonds: C1=C2, C6=O7
Aromatic bonds: C9:C10, C9:C16, C10:C11, C11:C12, C12:C15, C15:C16

atom x y z
C1 -3.428 -2.041 0.880
C2 -2.872 -0.878 0.537
C3 -2.059 -0.695 -0.709
C4 -3.067 0.331 1.399
O5 -1.788 0.859 1.809
C6 -1.318 1.915 1.122
O7 -1.935 2.513 0.278
C8 0.115 2.194 1.502
C9 1.003 1.229 0.754
C10 1.421 1.514 -0.538
C11 2.177 0.603 -1.275
C12 2.516 -0.621 -0.706
O13 3.245 -1.584 -1.331
C14 3.658 -1.316 -2.655
C15 2.102 -0.920 0.593
C16 1.353 -0.004 1.310
H17 -3.333 -2.915 0.250
H18 -3.995 -2.145 1.795
H19 -1.025 -0.444 -0.462
H20 -2.451 0.126 -1.310
H21 -2.054 -1.605 -1.304
H22 -3.590 0.078 2.317
H23 -3.604 1.114 0.866
H24 0.339 3.222 1.228
H25 0.236 2.067 2.577
H26 1.149 2.459 -0.991
H27 2.487 0.859 -2.277
H28 2.801 -1.149 -3.310
H29 4.198 -2.195 -2.985
H30 4.317 -0.446 -2.694
H31 2.378 -1.874 1.018
H32 1.023 -0.250 2.310

N#Cc1ccc(/C=C\C=C\c2cccs2)cc1

Bonds of each atom but hydrogen, with their lengths:
N1: C2 1.158
C2: N1 1.158, C3 1.433
C3: C2 1.433, C4 1.397, C17 1.396
C4: C3 1.397, C5 1.386, H18 1.080
C5: C4 1.386, C6 1.399, H19 1.081
C6: C5 1.399, C7 1.469, C16 1.401
C7: C6 1.469, C8 1.349, H20 1.083
C8: C7 1.349, C9 1.445, H21 1.085
C9: C8 1.445, C10 1.348, H22 1.083
C10: C9 1.348, C11 1.446, H23 1.084
C11: C10 1.446, C12 1.373, S15 1.727
C12: C11 1.373, C13 1.419, H24 1.079
C13: C12 1.419, C14 1.366, H25 1.078
C14: C13 1.366, S15 1.713, H26 1.077
S15: C11 1.727, C14 1.713
C16: C6 1.401, C17 1.385, H27 1.081
C17: C3 1.396, C16 1.385, H28 1.080

Double bonds: C7=C8, C9=C10
Triple bond: N1#C2
Aromatic bonds: C3:C4, C3:C17, C4:C5, C5:C6, C6:C16, C11:C12, C11:S15, C12:C13, C13:C14, C14:S15, C16:C17

C7=C8 Z: C6 and C9 on the same side
C9=C10 E: C8 and C11 on opposite sides

atom x y z
N1 6.119 -1.478 -0.939
C2 5.043 -1.128 -1.187
C3 3.710 -0.701 -1.495
C4 3.030 0.152 -0.623
C5 1.739 0.558 -0.922
C6 1.097 0.118 -2.085
C7 -0.271 0.522 -2.435
C8 -1.317 0.659 -1.594
C9 -1.342 0.359 -0.181
C10 -2.424 0.594 0.588
C11 -2.536 0.304 2.000
C12 -3.636 0.516 2.794
C13 -3.434 0.132 4.145
C14 -2.180 -0.366 4.358
S15 -1.243 -0.373 2.924
C16 1.806 -0.711 -2.964
C17 3.095 -1.127 -2.674
H18 3.520 0.499 0.275
H19 1.232 1.246 -0.260
H20 -0.449 0.694 -3.489
H21 -2.258 0.986 -2.023
H22 -0.467 -0.100 0.263
H23 -3.303 1.043 0.139
H24 -4.555 0.934 2.413
H25 -4.178 0.218 4.920
H26 -1.756 -0.731 5.278
H27 1.331 -1.042 -3.877
H28 3.629 -1.777 -3.351

OOC/C=C\B(O)O

Bonds of each atom but hydrogen, with their lengths:
O1: O2 1.449, H9 0.965
O2: O1 1.449, C3 1.431
C3: O2 1.431, C4 1.497, H10 1.090, H11 1.089
C4: C3 1.497, C5 1.342, H12 1.085
C5: C4 1.342, B6 1.570, H13 1.086
B6: C5 1.570, O7 1.362, O8 1.359
O7: B6 1.362, H14 0.960
O8: B6 1.359, H15 0.965

Double bond: C4=C5

C4=C5 Z: C3 and B6 on the same side

atom x y z
O1 -0.967 -0.608 -1.927
O2 -1.504 0.717 -1.691
C3 -0.729 1.300 -0.639
C4 -0.966 0.632 0.679
C5 -0.113 -0.218 1.271
B6 1.281 -0.692 0.725
O7 2.263 -0.895 1.646
O8 1.550 -0.941 -0.584
H9 -1.584 -1.150 -1.420
H10 -1.090 2.328 -0.627
H11 0.323 1.301 -0.922
H12 -1.906 0.877 1.163
H13 -0.407 -0.598 2.245
H14 3.072 -1.207 1.234
H15 0.778 -0.845 -1.155

CSC1C=COC=C1

Bonds of each atom but hydrogen, with their lengths:
C1: S2 1.798, H9 1.088, H10 1.088, H11 1.086
S2: C1 1.798, C3 1.839
C3: S2 1.839, C4 1.492, C8 1.491, H12 1.091
C4: C3 1.492, C5 1.333, H13 1.080
C5: C4 1.333, O6 1.368, H14 1.078
O6: C5 1.368, C7 1.366
C7: O6 1.366, C8 1.333, H15 1.078
C8: C3 1.491, C7 1.333, H16 1.079

Double bonds: C4=C5, C7=C8

atom x y z
C1 -0.324 1.751 1.137
S2 1.040 1.860 -0.030
C3 0.954 0.179 -0.771
C4 -0.358 -0.051 -1.444
C5 -1.251 -0.922 -0.974
O6 -1.047 -1.741 0.102
C7 0.208 -1.708 0.641
C8 1.178 -0.878 0.257
H9 -1.264 1.578 0.618
H10 -0.148 0.959 1.862
H11 -0.368 2.706 1.653
H12 1.770 0.206 -1.495
H13 -0.621 0.543 -2.307
H14 -2.225 -1.083 -1.408
H15 0.319 -2.455 1.410
H16 2.137 -0.943 0.748

C=C[C@@H](CC)OC/C=C\CC

Bonds of each atom but hydrogen, with their lengths:
C1: C2 1.331, H12 1.083, H13 1.080
C2: C1 1.331, C3 1.499, H14 1.086
C3: C2 1.499, C4 1.520, O6 1.422, H15 1.100
C4: C3 1.520, C5 1.522, H16 1.091, H17 1.091
C5: C4 1.522, H18 1.088, H19 1.088, H20 1.090
O6: C3 1.422, C7 1.421
C7: O6 1.421, C8 1.490, H21 1.094, H22 1.096
C8: C7 1.490, C9 1.336, H23 1.085
C9: C8 1.336, C10 1.497, H24 1.085
C10: C9 1.497, C11 1.529, H25 1.093, H26 1.088
C11: C10 1.529, H27 1.090, H28 1.089, H29 1.088

Double bonds: C1=C2, C8=C9

C3 [C@@H]: H15, C4, O6 clockwise seen from C2
C8=C9 Z: C7 and C10 on the same side

atom x y z
C1 -3.615 0.318 -1.156
C2 -2.417 0.349 -1.736
C3 -1.251 -0.485 -1.298
C4 -0.788 -1.424 -2.400
C5 0.338 -2.344 -1.951
O6 -0.137 0.330 -0.958
C7 -0.321 1.034 0.262
C8 0.907 1.839 0.517
C9 1.701 1.768 1.589
C10 1.573 0.854 2.768
C11 2.797 -0.052 2.900
H12 -3.803 -0.320 -0.301
H13 -4.438 0.916 -1.519
H14 -2.235 0.997 -2.588
H15 -1.545 -1.075 -0.417
H16 -1.651 -2.006 -2.727
H17 -0.468 -0.817 -3.248
H18 0.653 -2.997 -2.762
H19 1.196 -1.763 -1.620
H20 0.014 -2.973 -1.122
H21 -0.515 0.320 1.068
H22 -1.195 1.690 0.185
H23 1.161 2.543 -0.268
H24 2.560 2.430 1.616
H25 1.478 1.458 3.674
H26 0.671 0.249 2.702
H27 3.708 0.540 2.982
H28 2.726 -0.685 3.783
H29 2.895 -0.691 2.025